Proton affinities of COCN(C)C=CN (calculated, isolated molecules, 298.15 K, ±0.5 kcal/mol)

ion formed: atom, proton affinity (kcal/mol)
- COC[NH+](C)C=CN: N, 227.1
- COCN(C)C=C[NH3+]: N, 226.3